**Geometry, calculated (isolated molecules, Å, at the energy minimum)**

N#CCC=C=CC1CC1, C8H9N

Rotational constants (GHz): 7.395, 0.510, 0.506

18
C8H9N
C -0.817 -0.298 -2.852
H -1.707 -0.220 -2.230
C 0.310 0.554 0.521
H -0.775 -1.312 -3.250
C 0.374 -0.452 1.602
H -0.885 -1.088 3.319
H 1.448 0.927 2.966
H 0.488 -1.475 1.274
N -1.034 1.351 -4.878
C -0.948 0.622 -3.985
H 1.369 -0.025 -2.551
C -0.444 -0.224 2.848
C 1.046 -0.073 2.897
H 0.211 1.593 0.822
C 0.369 0.279 -0.757
H -1.044 0.674 2.885
H 1.621 -0.832 3.402
C 0.418 -0.000 -2.033

N#CCC=C=CCN, C6H8N2

Rotational constants (GHz): 3.718, 1.010, 0.836

16
C6H8N2
H 1.276 -1.062 -2.101
H 0.264 3.258 -0.158
H -1.452 1.545 -0.982
C 0.418 -2.266 -0.430
H -1.338 -1.806 0.491
C 0.085 0.150 -0.929
N -0.427 -2.167 0.743
C 0.192 2.283 0.323
H 1.393 -2.649 -0.123
C 0.634 -0.998 -1.228
H 1.201 1.955 0.567
C -0.473 1.285 -0.596
N -1.171 2.557 2.545
H -0.004 -3.019 -1.098
H -0.036 -1.512 1.406
C -0.562 2.446 1.569

N#CCC=C=CCc1ccc(C#N)cc1, C13H10N2

Rotational constants (GHz): 1.103, 0.248, 0.214

25
C13H10N2
H 1.473 0.072 -2.108
C -3.504 -3.195 0.294
H 4.410 0.722 1.694
C -0.218 1.241 -1.249
C -1.109 0.093 -0.848
H -0.539 1.632 -2.216
H -0.584 0.217 1.229
H -1.831 -0.286 -2.832
H 2.790 0.032 1.677
H -1.994 -1.701 1.901
C 3.063 1.658 0.303
N 2.691 2.490 3.640
H -0.297 2.047 -0.521
C -2.693 -2.078 -0.094
C -1.860 -0.598 -1.797
C 3.350 0.964 1.613
C -1.949 -1.390 0.867
N -4.156 -4.100 0.606
C 2.987 1.808 2.755
C 2.157 1.227 -0.535
H -3.232 -2.213 -2.167
H 3.635 2.550 0.077
C -2.649 -1.680 -1.430
C 1.223 0.800 -1.344
C -1.163 -0.315 0.485

N#CCC=C=CCc1ccc([N+](=O)[O-])cc1, C12H10N2O2

Rotational constants (GHz): 0.818, 0.417, 0.326

26
C12H10N2O2
N 0.189 3.160 1.689
H 1.730 -2.463 0.820
C 0.679 -2.388 0.566
H 1.995 0.619 -1.686
C -0.307 -2.328 1.709
O 1.304 3.576 1.966
H -0.188 -3.181 2.377
C -0.124 0.365 -1.473
C -1.257 0.756 -0.758
C 1.223 1.839 -0.106
H 0.533 -0.573 -3.286
O -0.841 3.491 2.255
C 1.111 0.919 -1.140
H -1.197 -0.654 -3.016
N 0.068 -0.116 3.066
C -0.229 -0.711 -2.516
C -0.110 -1.100 2.485
H 2.171 2.271 0.173
C -0.082 -2.095 -1.916
C 0.309 -2.292 -0.684
H -2.219 0.329 -1.010
H -1.326 -2.337 1.326
H -2.030 1.984 0.845
H -0.313 -2.944 -2.550
C -1.167 1.677 0.276
C 0.079 2.198 0.586

N#CCC=C=CCc1cccs1, C10H9NS

Rotational constants (GHz): 1.705, 0.335, 0.298

21
C10H9NS
H -1.582 0.681 3.401
C -1.423 -0.705 0.406
H 1.164 1.083 -1.439
H 1.170 -2.113 -4.380
C 0.620 0.419 3.205
H 1.291 -0.022 2.470
C -0.456 -0.274 -1.849
H 2.555 -0.157 -3.305
C -1.132 -0.210 1.580
H 0.758 -0.115 4.146
C 1.008 1.817 3.418
C 0.853 -1.448 -3.595
H -2.492 0.038 -1.287
C -0.811 0.308 2.737
N 1.295 2.925 3.581
H -1.601 -1.770 0.306
C 0.798 0.246 -2.016
H -1.352 1.181 -0.592
S -0.715 -1.592 -2.922
C 1.549 -0.425 -3.020
C -1.497 0.133 -0.849

N#CCC=C=Cc1ccc(N)cc1, C11H10N2

Rotational constants (GHz): 1.737, 0.334, 0.286

23
C11H10N2
H -1.517 -2.904 -3.845
N -1.700 -1.974 -3.507
C 0.645 1.411 2.778
H -2.386 -0.122 -1.738
C 1.012 2.867 2.602
H 1.614 3.215 3.442
H 2.276 -0.935 1.170
C 1.328 -0.423 1.038
H 0.068 1.152 3.659
C -0.183 3.712 2.522
H 1.595 2.999 1.693
N -1.139 4.359 2.463
C -0.981 -1.622 -2.366
C -1.443 -0.607 -1.521
H -2.687 -1.790 -3.451
H -1.080 0.572 0.222
H 0.620 -3.007 -2.725
C 0.243 -2.226 -2.078
H 1.926 -2.307 -0.763
C -0.704 -0.215 -0.420
C 0.522 -0.818 -0.124
C 0.980 -1.826 -0.972
C 0.991 0.489 1.920